## Calculated binding of pairs of molecules (gas phase, best geometry found, against the relaxed molecules far apart, ±0.4 kJ/mol)

{"pair": "cyanide, [C-]#N with cyclohexane, C1CCCCC1", "interaction_energy_kj_per_mol": -5, "closest_contact": "N···H 2.49 Å"}
{"pair": "acetamide, CC(N)=O with toluene, Cc1ccccc1", "interaction_energy_kj_per_mol": -25, "closest_contact": "O···H 2.45 Å"}